Heats of reaction (computed, isolated molecules, 298.15 K, machine-learned potential, ±0.9 kcal/mol)

reaction: heat of reaction (kcal/mol)
COC(=O)c1cc2ccc(N)cc2o1 + O[N+](=O)[O-] ⇌ COC(=O)c1cc2cc([N+](=O)[O-])c(N)cc2o1 + O: -30.8